**Conformers, calculated (isolated molecules, atoms numbered as in the SMILES, hydrogens last, ±0.4 kJ/mol)**

COc1cc(C(F)(F)F)cc2scnc12:

{"conformer": "1", "shape": "C1-O2-C3-C4 0°; C4-C5-C6-F7 59°", "delta_e_kj_per_mol": 0.00}
{"conformer": "2", "shape": "C1-O2-C3-C4 -161°; C4-C5-C6-F7 68°", "delta_e_kj_per_mol": 5.74}
{"conformer": "3", "shape": "C1-O2-C3-C4 179°; C4-C5-C6-F7 152°", "delta_e_kj_per_mol": 6.21}

COc1cc(C(F)(F)F)cnn1:

{"conformer": "1", "shape": "C1-O2-C3-C4 -180°; C4-C5-C6-F7 120°", "delta_e_kj_per_mol": 0.00}
{"conformer": "2", "shape": "C1-O2-C3-C4 0°; C4-C5-C6-F7 26°", "delta_e_kj_per_mol": 21.86}

COc1cc(C(F)F)c2cccnc2c1:

{"conformer": "1", "shape": "C1-O2-C3-C4 -180°; C4-C5-C6-F7 2°", "delta_e_kj_per_mol": 0.00}
{"conformer": "2", "shape": "C1-O2-C3-C4 1°; C4-C5-C6-F7 120°", "delta_e_kj_per_mol": 8.27}

COc1cc(C(F)F)cc(C(=O)NC2CC2)c1NO:

{"conformer": "1", "shape": "C1-O2-C3-C4 -1°; C4-C5-C6-F7 48°; C9-C10-C11-O12 137°; C10-C11-N13-C14 176°; C11-N13-C14-C15 74°; hydrogen bond O19-H···O12 1.87 Å", "delta_e_kj_per_mol": 0.00}
{"conformer": "2", "shape": "C1-O2-C3-C4 3°; C4-C5-C6-F7 13°; C9-C10-C11-O12 -24°; C10-C11-N13-C14 -173°; C11-N13-C14-C15 74°", "delta_e_kj_per_mol": 3.37}
{"conformer": "3", "shape": "C1-O2-C3-C4 1°; C4-C5-C6-F7 43°; C9-C10-C11-O12 -152°; C10-C11-N13-C14 175°; C11-N13-C14-C15 82°; hydrogen bond N18-H···O12 1.93 Å", "delta_e_kj_per_mol": 3.79}
{"conformer": "4", "shape": "C1-O2-C3-C4 0°; C4-C5-C6-F7 53°; C9-C10-C11-O12 125°; C10-C11-N13-C14 -24°; C11-N13-C14-C15 179°; hydrogen bond O19-H···O12 2.03 Å", "delta_e_kj_per_mol": 6.55}
{"conformer": "5", "shape": "C1-O2-C3-C4 -2°; C4-C5-C6-F7 -18°; C9-C10-C11-O12 25°; C10-C11-N13-C14 172°; C11-N13-C14-C15 140°", "delta_e_kj_per_mol": 7.24}

COc1cc(C(N)=O)cc(O)c1C[C@@H](O)NN:

{"conformer": "1", "shape": "C1-O2-C3-C4 4°; C4-C5-C6-N7 -163°; C5-C6-N7-H22 172°; C9-C10-O11-H25 149°; C10-C12-C13-C14 82°; hydrogen bond O11-H···O15 1.79 Å", "delta_e_kj_per_mol": 0.00}
{"conformer": "2", "shape": "C1-O2-C3-C4 0°; C4-C5-C6-N7 164°; C5-C6-N7-H22 -172°; C9-C10-O11-H25 -148°; C10-C12-C13-C14 -82°; hydrogen bond O11-H···O15 1.83 Å", "delta_e_kj_per_mol": 7.52}
{"conformer": "3", "shape": "C1-O2-C3-C4 1°; C4-C5-C6-N7 164°; C5-C6-N7-H22 -173°; C9-C10-O11-H25 150°; C10-C12-C13-C14 82°; hydrogen bond O11-H···O15 1.93 Å", "delta_e_kj_per_mol": 14.57}
{"conformer": "4", "shape": "C1-O2-C3-C4 9°; C4-C5-C6-N7 165°; C5-C6-N7-H22 -19°; C9-C10-O11-H25 148°; C10-C12-C13-C14 81°; hydrogen bond O11-H···O15 1.87 Å", "delta_e_kj_per_mol": 15.93}
{"conformer": "5", "shape": "C1-O2-C3-C4 -2°; C4-C5-C6-N7 -163°; C5-C6-N7-H22 171°; C9-C10-O11-H25 167°; C10-C12-C13-C14 80°", "delta_e_kj_per_mol": 19.02}

COc1cc([C@@H](C)n2cccn2)cc([C@H](NN)[C@H]2CCSN2)c1:

{"conformer": "1", "shape": "C1-O2-C3-C4 -180°; C4-C5-C6-C7 9°; C5-C6-N8-C9 110°; C13-C14-C15-N16 -167°; C14-C15-N16-N17 76°", "delta_e_kj_per_mol": 0.00}
{"conformer": "2", "shape": "C1-O2-C3-C4 -179°; C4-C5-C6-C7 88°; C5-C6-N8-C9 83°; C13-C14-C15-N16 -150°; C14-C15-N16-N17 -78°", "delta_e_kj_per_mol": 1.13}
{"conformer": "3", "shape": "C1-O2-C3-C4 1°; C4-C5-C6-C7 111°; C5-C6-N8-C9 88°; C13-C14-C15-N16 -127°; C14-C15-N16-N17 54°", "delta_e_kj_per_mol": 8.74}
{"conformer": "4", "shape": "C1-O2-C3-C4 1°; C4-C5-C6-C7 99°; C5-C6-N8-C9 -98°; C13-C14-C15-N16 -158°; C14-C15-N16-N17 76°", "delta_e_kj_per_mol": 9.49}
{"conformer": "5", "shape": "C1-O2-C3-C4 -179°; C4-C5-C6-C7 4°; C5-C6-N8-C9 -34°; C13-C14-C15-N16 -130°; C14-C15-N16-N17 154°", "delta_e_kj_per_mol": 9.88}